## Calculated geometry of C#CC[Si](C)(C)c1cnccn1, C9H12N2Si (gas phase, Å, at the energy minimum)

24
C#CC[Si](C)(C)c1cnccn1 C9H12N2Si
C -0.3866 -2.9846 2.9372
C -0.6817 -1.9789 2.3387
C -0.9650 -0.7847 1.5572
Si 0.2901 -0.5947 0.1633
C 1.9922 -0.4183 0.8875
C 0.1699 -2.0423 -1.0005
C -0.1617 0.9971 -0.7374
C -0.3764 1.1018 -2.1134
N -0.6835 2.2493 -2.7256
C -0.7814 3.3145 -1.9335
C -0.5775 3.2356 -0.5584
N -0.2678 2.0922 0.0466
H -0.1498 -3.8624 3.4849
H -1.9730 -0.8348 1.1400
H -0.9187 0.1077 2.1843
H 2.0536 0.4902 1.4872
H 2.2214 -1.2696 1.5294
H 2.7514 -0.3628 0.1069
H -0.8194 -2.1092 -1.4552
H 0.9087 -1.9789 -1.8004
H 0.3480 -2.9685 -0.4527
H -0.2977 0.2280 -2.7484
H -1.0288 4.2575 -2.4029
H -0.6663 4.1158 0.0651

Rotational constants (GHz): 1.786, 0.459, 0.427